Bond lengths and angles, computed (gas phase, atoms numbered as in the SMILES, hydrogens last)

C[C@@H]1CC[C@@]2(B(O)O)NCCC[C@@]2(P(C)C)C1

bond: length (Å)
C1-C2: 1.522
C2-C3: 1.523
C3-C4: 1.526
C4-C5: 1.546
C5-B6: 1.603
B6-O7: 1.365
B6-O8: 1.358
C5-N9: 1.487
N9-C10: 1.462
C10-C11: 1.516
C11-C12: 1.523
C12-C13: 1.541
C13-P14: 1.903
P14-C15: 1.842
P14-C16: 1.843
C13-C17: 1.535
C17-C2: 1.529
C13-C5: 1.568

angle: value (degrees)
C1-C2-C3: 111.1
C1-C2-C17: 110.3
C3-C2-C17: 109.1
C2-C3-C4: 111.7
C3-C4-C5: 114.8
C4-C5-B6: 111.4
C4-C5-N9: 111.1
C4-C5-C13: 110.4
B6-C5-N9: 103.7
B6-C5-C13: 111.4
N9-C5-C13: 108.6
C5-B6-O7: 121.9
C5-B6-O8: 119.5
O7-B6-O8: 118.6

C[C@@H]1CC[C@@]2(B(O)O)NCCC[C@]2(P(C)C)C1

bond: length (Å)
C1-C2: 1.522
C2-C3: 1.530
C3-C4: 1.528
C4-C5: 1.532
C5-B6: 1.618
B6-O7: 1.373
B6-O8: 1.362
C5-N9: 1.480
N9-C10: 1.463
C10-C11: 1.523
C11-C12: 1.527
C12-C13: 1.535
C13-P14: 1.913
P14-C15: 1.840
P14-C16: 1.840
C13-C17: 1.544
C17-C2: 1.534
C13-C5: 1.550

angle: value (degrees)
C1-C2-C3: 110.8
C1-C2-C17: 110.3
C3-C2-C17: 112.0
C2-C3-C4: 112.4
C3-C4-C5: 109.5
C4-C5-B6: 105.9
C4-C5-N9: 110.4
C4-C5-C13: 109.3
B6-C5-N9: 108.0
B6-C5-C13: 115.9
N9-C5-C13: 107.2
C5-B6-O7: 119.6
C5-B6-O8: 125.3
O7-B6-O8: 115.1

C[C@@H]1CC[C@]2(C(F)F)CC[C@@H](N)C[C@@H]2NC1

bond: length (Å)
C1-C2: 1.523
C2-C3: 1.527
C3-C4: 1.528
C4-C5: 1.542
C5-C6: 1.527
C6-F7: 1.364
C6-F8: 1.364
C5-C9: 1.538
C9-C10: 1.528
C10-C11: 1.521
C11-N12: 1.462
C11-C13: 1.522
C13-C14: 1.533
C14-N15: 1.459
N15-C16: 1.452
C16-C2: 1.533
C14-C5: 1.558

angle: value (degrees)
C1-C2-C3: 112.2
C1-C2-C16: 109.4
C3-C2-C16: 111.4
C2-C3-C4: 113.1
C3-C4-C5: 119.1
C4-C5-C6: 106.1
C4-C5-C9: 110.2
C4-C5-C14: 115.0
C6-C5-C9: 108.0
C6-C5-C14: 108.3
C9-C5-C14: 109.1
C5-C6-F7: 110.6
C5-C6-F8: 110.6
F7-C6-F8: 106.5

C[C@@H]1CC[C@@]2(/C=N/OC(=O)c3ccn[nH]3)CCC[C@H](C(C)(C)C)[C@H]12

bond: length (Å)
C1-C2: 1.529
C2-C3: 1.538
C3-C4: 1.537
C4-C5: 1.560
C5-C6: 1.499
C6=N7: 1.273
N7-O8: 1.430
O8-C9: 1.354
C9=O10: 1.200
C9-C11: 1.467
C11:C12: 1.381
C12:C13: 1.404
C13:N14: 1.335
N14:N15: 1.333
C5-C16: 1.535
C16-C17: 1.542
C17-C18: 1.527
C18-C19: 1.544
C19-C20: 1.552
C20-C21: 1.532
C20-C22: 1.535
C20-C23: 1.528
C19-C24: 1.561
C24-C2: 1.547
C24-C5: 1.560
N15:C11: 1.351

angle: value (degrees)
C1-C2-C3: 108.6
C1-C2-C24: 121.0
C3-C2-C24: 98.8
C2-C3-C4: 104.2
C3-C4-C5: 106.3
C4-C5-C6: 107.2
C4-C5-C16: 113.3
C4-C5-C24: 102.9
C6-C5-C16: 112.0
C6-C5-C24: 113.8
C16-C5-C24: 107.4
C5-C6-N7: 121.4
C6-N7-O8: 108.0
N7-O8-C9: 112.1

C[C@@H]1CC[C@@]2(COC=O)CCC[C@H]2[C@H]1OC(F)(F)F

bond: length (Å)
C1-C2: 1.522
C2-C3: 1.527
C3-C4: 1.525
C4-C5: 1.535
C5-C6: 1.524
C6-O7: 1.441
O7-C8: 1.337
C8=O9: 1.200
C5-C10: 1.532
C10-C11: 1.536
C11-C12: 1.546
C12-C13: 1.540
C13-C14: 1.522
C14-O15: 1.456
O15-C16: 1.331
C16-F17: 1.325
C16-F18: 1.339
C16-F19: 1.342
C14-C2: 1.520
C13-C5: 1.540

angle: value (degrees)
C1-C2-C3: 111.2
C1-C2-C14: 111.3
C3-C2-C14: 109.0
C2-C3-C4: 112.1
C3-C4-C5: 113.0
C4-C5-C6: 108.0
C4-C5-C10: 110.7
C4-C5-C13: 110.2
C6-C5-C10: 111.5
C6-C5-C13: 114.6
C10-C5-C13: 101.8
C5-C6-O7: 112.0
C6-O7-C8: 116.4
O7-C8-O9: 126.3

C[C@@H]1CC[C@@]2(Cl)C[C@@](F)(OCNN)[C@@H](C)S[C@H]2C1

bond: length (Å)
C1-C2: 1.521
C2-C3: 1.525
C3-C4: 1.520
C4-C5: 1.528
C5-Cl6: 1.821
C5-C7: 1.539
C7-C8: 1.518
C8-F9: 1.403
C8-O10: 1.381
O10-C11: 1.448
C11-N12: 1.420
N12-N13: 1.424
C8-C14: 1.535
C14-C15: 1.522
C14-S16: 1.825
S16-C17: 1.816
C17-C18: 1.527
C18-C2: 1.524
C17-C5: 1.534

angle: value (degrees)
C1-C2-C3: 111.5
C1-C2-C18: 110.6
C3-C2-C18: 109.0
C2-C3-C4: 110.8
C3-C4-C5: 113.9
C4-C5-Cl6: 107.9
C4-C5-C7: 109.2
C4-C5-C17: 112.2
Cl6-C5-C7: 108.1
Cl6-C5-C17: 106.3
C7-C5-C17: 112.9
C5-C7-C8: 115.7
C7-C8-F9: 108.1
C7-C8-O10: 113.0